## Calculated bond strengths (gas phase, 298.15 K, ±0.02 eV)

### C#Cc1cnc(S)nc1

| bond | radicals formed | bond dissociation enthalpy (eV) |
| --- | --- | --- |
| C-C | [C]#C + Sc1nc[c]cn1 | 6.140 |
| C-S | C#Cc1cn[c]nc1 + [SH] | 3.811 |
| C-H | [C]#Cc1cnc(S)nc1 + [H] | 5.696 |
| C-H | C#Cc1[c]nc(S)nc1 + [H] | 4.681 |
| S-H | C#Cc1cnc([S])nc1 + [H] | 3.889 |

### CC(=O)CCCCC=O

| bond | radicals formed | bond dissociation enthalpy (eV) |
| --- | --- | --- |
| C-C | [CH3] + O=[C]CCCCC=O | 3.673 |
| C-C | C[C]=O + [CH2]CCCC=O | 3.644 |
| C-C | [CH2]C(C)=O + [CH2]CCC=O | 3.648 |
| C-C | [CH2]CC(C)=O + [CH2]CC=O | 3.867 |
| C-C | [CH2]CCC(C)=O + [CH2]C=O | 3.595 |
| C-C | [CH2]CCCC(C)=O + [CH]=O | 3.633 |
| C-H | [CH2]C(=O)CCCCC=O + [H] | 4.181 |
| C-H | CC(=O)[CH]CCCC=O + [H] | 3.976 |
| C-H | CC(=O)C[CH]CCC=O + [H] | 4.305 |
| C-H | CC(=O)CC[CH]CC=O + [H] | 4.332 |
| C-H | CC(=O)CCC[CH]C=O + [H] | 3.861 |
| C-H | CC(=O)CCCC[C]=O + [H] | 3.858 |